Computed acidities of O=C(OCC1CC1)C(O)Cl (gas phase, 298.15 K, ±0.5 kcal/mol)

ion formed	atom	deprotonation enthalpy (kcal/mol)
O=C(OCC1CC1)[C-](O)Cl	C	369.3